Computed effects of one substituent (gas phase, 298.15 K, machine-learned potential, ±2 kJ/mol)

Bond dissociation enthalpy

substituent: molecule, product, bond dissociation enthalpy (kJ/mol)
azido: [N-]=[N+]=NCC(O)CCO, [N-]=[N+]=NCC([O])CCO + [H], 450
methoxycarbonyl: COC(=O)CC(O)CCO, COC(=O)CC([O])CCO + [H], 454
cyano: N#CCC(O)CCO, N#CCC([O])CCO + [H], 454
benzyl: OCCC(O)CCc1ccccc1, [O]C(CCO)CCc1ccccc1 + [H], 451
vinyl: C=CCC(O)CCO, C=CCC([O])CCO + [H], 443
acetyl: CC(=O)CC(O)CCO, CC(=O)CC([O])CCO + [H], 461
isopropyl: CC(C)CC(O)CCO, CC(C)CC([O])CCO + [H], 445
chloro: OCCC(O)CCl, [O]C(CCl)CCO + [H], 452
ethynyl: C#CCC(O)CCO, C#CCC([O])CCO + [H], 455
phenyl: OCCC(O)Cc1ccccc1, [O]C(CCO)Cc1ccccc1 + [H], 454
methylthio: CSCC(O)CCO, CSCC([O])CCO + [H], 456
hydroxymethyl: OCCC(O)CCO, [O]C(CCO)CCO + [H], 456

Proton affinity

substituent: molecule, product, proton affinity (kJ/mol)
isopropyl: COCOC(=O)C(N)C(C)C, COCOC(=O)C([NH3+])C(C)C, 933
hydroxy: COCOC(=O)C(N)O, COCOC(=O)C([NH3+])O, 889
chloro: COCOC(=O)C(N)Cl, COCOC(=O)C([NH3+])Cl, 862
fluoro: COCOC(=O)C(N)F, COCOC(=O)C([NH3+])F, 854
methylthio: COCOC(=O)C(N)SC, COCOC(=O)C([NH3+])SC, 915
cyclopropyl: COCOC(=O)C(N)C1CC1, COCOC(=O)C([NH3+])C1CC1, 932
nitro: COCOC(=O)C(N)[N+](=O)[O-], COCOC(=O)C([NH3+])[N+](=O)[O-], 844
ethynyl: C#CC(N)C(=O)OCOC, C#CC([NH3+])C(=O)OCOC, 907
hydroxymethyl: COCOC(=O)C(N)CO, COCOC(=O)C([NH3+])CO, 930
carbamoyl: COCOC(=O)C(N)C(N)=O, COCOC(=O)C([NH3+])C(N)=O, 925
amino: COCOC(=O)C(N)N, COCOC(=O)C(N)[NH3+], 925
vinyl: C=CC(N)C(=O)OCOC, C=CC([NH3+])C(=O)OCOC, 922